A distorted molecule, calculated positions (Å), displacements from the relaxed shape (Å), forces (eV/Å, ±0.009) and work on the way back, half of force times distance (eV). Atoms in the order of the SMILES, hydrogens last

**O=C(/C=C(\O)[N+](=O)[O-])Cc1ccc(F)cc1**

atom x y z dx dy dz Fx Fy Fz work
O1 1.841 1.227 1.487 -0.123 0.156 -0.043 1.275 -0.305 -0.462 0.092
C2 0.802 1.124 0.810 -0.093 -0.020 -0.109 3.256 0.823 3.301 0.340
C3 -0.317 0.875 1.575 0.059 -0.006 -0.005 -5.573 -0.112 -3.928 0.154
C4 -0.371 0.537 2.818 -0.021 -0.025 -0.071 1.747 -1.390 3.861 0.138
O5 0.704 0.402 3.565 0.005 -0.048 -0.088 -3.392 -1.220 3.146 0.118
N6 -1.583 0.174 3.624 0.034 -0.118 0.010 -1.869 3.224 -9.753 0.271
O7 -1.513 -0.068 4.717 0.012 -0.042 -0.065 0.438 -1.906 7.048 0.186
O8 -2.610 0.330 2.885 0.041 -0.081 -0.089 0.754 -0.737 1.697 0.030
C9 0.859 1.475 -0.558 -0.008 -0.002 -0.007 -1.963 1.399 -4.074 -0.021
C10 0.296 0.335 -1.488 -0.150 0.073 -0.144 13.946 -0.696 8.547 1.687
C11 -0.760 0.284 -2.057 0.036 0.080 -0.085 -9.867 -2.436 -4.577 0.081
C12 -1.183 -0.987 -2.642 0.004 -0.058 0.036 -8.071 8.507 -0.982 0.281
C13 -0.443 -1.934 -2.777 -0.127 0.064 -0.037 7.988 -9.852 -1.124 0.802
F14 -0.735 -3.174 -3.447 -0.053 -0.081 -0.026 0.046 2.539 1.093 0.118
C15 0.903 -1.942 -2.204 -0.022 0.037 -0.078 0.257 -0.060 2.193 0.089
C16 1.251 -0.918 -1.289 -0.047 -0.078 0.137 -2.524 0.540 -4.678 0.282
H17 -1.272 0.896 1.030 0.041 -0.033 -0.024 0.318 -0.035 0.505 -0.001
H18 1.392 0.635 3.023 -0.074 -0.019 -0.025 3.586 1.239 -2.496 0.113
H19 0.106 2.328 -0.720 -0.053 0.038 -0.003 1.269 -0.710 0.292 0.048
H20 1.910 1.808 -0.770 0.048 -0.004 0.067 -1.176 -0.417 -0.128 0.032
H21 -1.553 0.981 -1.926 -0.089 -0.072 -0.009 -0.172 0.916 -0.387 0.024
H22 -2.172 -0.935 -3.149 -0.028 0.050 0.025 0.705 -0.407 0.612 0.012
H23 1.524 -2.862 -2.289 -0.051 -0.025 -0.086 -0.599 0.867 -0.111 -0.009
H24 2.276 -0.859 -0.936 0.012 -0.053 0.001 -0.383 0.227 0.408 0.008

Sum of the work: 4.874 eV. Energy above the relaxed shape: 4.526 eV